# Bond lengths and angles (calculated, gas phase, atoms numbered as in the SMILES, hydrogens last)

## COC(=O)CNC(=O)c1cccc(C(F)(F)F)c1

bond: length (Å)
C1-O2: 1.435
O2-C3: 1.331
C3=O4: 1.206
C3-C5: 1.506
C5-N6: 1.437
N6-C7: 1.353
C7=O8: 1.221
C7-C9: 1.498
C9:C10: 1.393
C10:C11: 1.388
C11:C12: 1.390
C12:C13: 1.391
C13-C14: 1.500
C14-F15: 1.341
C14-F16: 1.337
C14-F17: 1.336
C13:C18: 1.389
C18:C9: 1.393
C1-H19: 1.086
C1-H20: 1.086
C1-H21: 1.083
C5-H22: 1.090
C5-H23: 1.092
N6-H24: 1.006
C10-H25: 1.080
C11-H26: 1.080
C12-H27: 1.080
C18-H28: 1.081

angle: value (degrees)
C1-O2-C3: 114.6
O2-C3-O4: 124.5
O2-C3-C5: 111.1
O4-C3-C5: 124.3
C3-C5-N6: 108.6
C5-N6-C7: 120.1
N6-C7-O8: 121.9
N6-C7-C9: 116.4
O8-C7-C9: 121.7
C7-C9-C10: 117.4
C7-C9-C18: 122.9
C10-C9-C18: 119.7
C9-C10-C11: 120.3
C10-C11-C12: 120.1

## COC(=O)CNC(=O)c1cccc(C(N)=O)c1

bond: length (Å)
C1-O2: 1.435
O2-C3: 1.332
C3=O4: 1.206
C3-C5: 1.506
C5-N6: 1.436
N6-C7: 1.353
C7=O8: 1.222
C7-C9: 1.496
C9:C10: 1.393
C10:C11: 1.391
C11:C12: 1.387
C12:C13: 1.395
C13-C14: 1.498
C14-N15: 1.362
C14=O16: 1.217
C13:C17: 1.390
C17:C9: 1.393
C1-H18: 1.086
C1-H19: 1.086
C1-H20: 1.083
C5-H21: 1.091
C5-H22: 1.090
N6-H23: 1.006
C10-H24: 1.082
C11-H25: 1.080
C12-H26: 1.080
N15-H27: 1.004
N15-H28: 1.002
C17-H29: 1.081

angle: value (degrees)
C1-O2-C3: 114.6
O2-C3-O4: 124.5
O2-C3-C5: 111.2
O4-C3-C5: 124.4
C3-C5-N6: 108.6
C5-N6-C7: 120.3
N6-C7-O8: 121.7
N6-C7-C9: 116.5
O8-C7-C9: 121.8
C7-C9-C10: 123.5
C7-C9-C17: 116.9
C10-C9-C17: 119.6
C9-C10-C11: 120.0
C10-C11-C12: 120.2

## COC(=O)CNC(=O)c1cccc(Cl)c1

bond: length (Å)
C1-O2: 1.435
O2-C3: 1.332
C3=O4: 1.206
C3-C5: 1.506
C5-N6: 1.436
N6-C7: 1.354
C7=O8: 1.221
C7-C9: 1.498
C9:C10: 1.394
C10:C11: 1.390
C11:C12: 1.389
C12:C13: 1.390
C13-Cl14: 1.730
C13:C15: 1.385
C15:C9: 1.393
C1-H16: 1.086
C1-H17: 1.083
C1-H18: 1.086
C5-H19: 1.092
C5-H20: 1.090
N6-H21: 1.006
C10-H22: 1.081
C11-H23: 1.080
C12-H24: 1.080
C15-H25: 1.080

angle: value (degrees)
C1-O2-C3: 114.5
O2-C3-O4: 124.4
O2-C3-C5: 111.2
O4-C3-C5: 124.4
C3-C5-N6: 108.6
C5-N6-C7: 120.1
N6-C7-O8: 121.8
N6-C7-C9: 116.3
O8-C7-C9: 121.9
C7-C9-C10: 123.2
C7-C9-C15: 116.8
C10-C9-C15: 120.0
C9-C10-C11: 119.9
C10-C11-C12: 120.5

## COC(=O)CNC(=O)c1cccc(O)c1

bond: length (Å)
C1-O2: 1.435
O2-C3: 1.332
C3=O4: 1.206
C3-C5: 1.505
C5-N6: 1.436
N6-C7: 1.354
C7=O8: 1.222
C7-C9: 1.497
C9:C10: 1.393
C10:C11: 1.392
C11:C12: 1.387
C12:C13: 1.392
C13-O14: 1.362
C13:C15: 1.387
C15:C9: 1.393
C1-H16: 1.086
C1-H17: 1.083
C1-H18: 1.086
C5-H19: 1.091
C5-H20: 1.091
N6-H21: 1.006
C10-H22: 1.081
C11-H23: 1.081
C12-H24: 1.080
O14-H25: 0.960
C15-H26: 1.083

angle: value (degrees)
C1-O2-C3: 114.7
O2-C3-O4: 124.4
O2-C3-C5: 111.0
O4-C3-C5: 124.6
C3-C5-N6: 108.9
C5-N6-C7: 120.0
N6-C7-O8: 121.5
N6-C7-C9: 116.4
O8-C7-C9: 122.0
C7-C9-C10: 123.5
C7-C9-C15: 116.5
C10-C9-C15: 120.1
C9-C10-C11: 119.4
C10-C11-C12: 120.8

## COC(=O)CNC(=O)c1cccc(OC)c1

bond: length (Å)
C1-O2: 1.434
O2-C3: 1.333
C3=O4: 1.206
C3-C5: 1.505
C5-N6: 1.436
N6-C7: 1.354
C7=O8: 1.223
C7-C9: 1.497
C9:C10: 1.390
C10:C11: 1.394
C11:C12: 1.383
C12:C13: 1.398
C13-O14: 1.357
O14-C15: 1.416
C13:C16: 1.389
C16:C9: 1.397
C1-H17: 1.086
C1-H18: 1.083
C1-H19: 1.086
C5-H20: 1.092
C5-H21: 1.090
N6-H22: 1.005
C10-H23: 1.081
C11-H24: 1.081
C12-H25: 1.080
C15-H26: 1.085
C15-H27: 1.091
C15-H28: 1.091
C16-H29: 1.079

angle: value (degrees)
C1-O2-C3: 114.7
O2-C3-O4: 124.4
O2-C3-C5: 111.0
O4-C3-C5: 124.6
C3-C5-N6: 108.9
C5-N6-C7: 119.9
N6-C7-O8: 121.3
N6-C7-C9: 116.7
O8-C7-C9: 122.0
C7-C9-C10: 123.4
C7-C9-C16: 116.1
C10-C9-C16: 120.5
C9-C10-C11: 119.3
C10-C11-C12: 120.6

## COC(=O)CNC(=O)c1cccc(S(C)(=O)=O)c1

bond: length (Å)
C1-O2: 1.435
O2-C3: 1.331
C3=O4: 1.206
C3-C5: 1.506
C5-N6: 1.438
N6-C7: 1.354
C7=O8: 1.221
C7-C9: 1.497
C9:C10: 1.395
C10:C11: 1.391
C11:C12: 1.390
C12:C13: 1.391
C13-S14: 1.768
S14-C15: 1.767
S14=O16: 1.432
S14=O17: 1.433
C13:C18: 1.388
C18:C9: 1.392
C1-H19: 1.083
C1-H20: 1.086
C1-H21: 1.086
C5-H22: 1.092
C5-H23: 1.090
N6-H24: 1.006
C10-H25: 1.082
C11-H26: 1.080
C12-H27: 1.080
C15-H28: 1.086
C15-H29: 1.086
C15-H30: 1.088
C18-H31: 1.081

angle: value (degrees)
C1-O2-C3: 114.8
O2-C3-O4: 124.6
O2-C3-C5: 111.1
O4-C3-C5: 124.4
C3-C5-N6: 108.6
C5-N6-C7: 119.9
N6-C7-O8: 122.0
N6-C7-C9: 116.4
O8-C7-C9: 121.6
C7-C9-C10: 123.3
C7-C9-C18: 117.0
C10-C9-C18: 119.6
C9-C10-C11: 120.5
C10-C11-C12: 120.1